Geometry of Nc1ccc(/C=C/C(C=O)C=O)cc1, C11H11NO2, calculated (gas phase, Å, at the energy minimum)

Rotational constants (GHz): 1.826, 0.266, 0.243

25
Nc1ccc(/C=C/C(C=O)C=O)cc1
N -3.9030 2.4953 -1.1734
C -2.8143 1.7032 -0.8208
C -2.9005 0.7990 0.2377
C -1.7914 0.0585 0.6174
C -0.5657 0.1853 -0.0398
C 0.5633 -0.6357 0.3973
C 1.7568 -0.7443 -0.2041
C 2.8852 -1.5762 0.3501
C 2.3488 -2.7859 1.0787
O 2.5393 -3.0125 2.2484
C 3.7288 -0.7060 1.2629
O 4.8295 -0.3125 0.9711
C -0.4876 1.1027 -1.0940
C -1.5871 1.8485 -1.4779
H -4.7992 2.1148 -0.9214
H -3.8931 2.8274 -2.1228
H -3.8372 0.6798 0.7662
H -1.8791 -0.6384 1.4411
H 0.3833 -1.2113 1.3015
H 1.9758 -0.1869 -1.1052
H 3.5197 -1.9266 -0.4674
H 1.7409 -3.4660 0.4573
H 3.2406 -0.4182 2.2072
H 0.4458 1.2468 -1.6203
H -1.4995 2.5589 -2.2897